Computed enthalpies of isomers (gas phase, 298.15 K)

C12H23NS (±3 kJ/mol):

isomer	enthalpy above the lowest of these (kJ/mol)
C1CCS[C@H]2CCCCNC[C@H]2CC1	102
CS[C@H]1CC[C@@H]2NCCCC[C@H]2[C@@H]1C	41
CN(C)[C@H]1C[C@H]2CCCC[C@@H]2C[C@@H]1S	23
CC(C)(C)[C@H]1NCS[C@H]2CCCC[C@@H]12	12
CC(C)[C@H]1CC[C@@H]2NCCC[C@@]2(C)S1	0
C[C@H]1CS[C@H]2[C@@H]1CCCC[C@@H]2N(C)C	66
C[C@H]1CC[C@H](C(C)(C)C)[C@@H]2NCS[C@@H]21	6
CC(C)(C)[C@]12CCCN[C@H]1CSCC2	56

C9H10N2 (±2 kJ/mol):

isomer	enthalpy above the lowest of these (kJ/mol)
N#Cc1cccc(CCN)c1	25
Cc1cccc(NCC#N)c1	43
C#Cc1cccc(NCN)c1	177
C#CCNc1cccc(N)c1	184
N#C[C@H](CN)c1ccccc1	30
N#CCc1cccc(CN)c1	34
CCc1cccnc1CC#N	26
C=C(C)c1ccc(CC#N)[nH]1	79
N#CCCc1cccc(N)c1	3
N#Cc1ccc(C2CCC2)[nH]1	111
CCNc1cccc(C#N)c1	27
NCc1c[nH]c2ccccc12	0

C9H14O4 (±1 kJ/mol):

isomer	enthalpy above the lowest of these (kJ/mol)
COC(=O)[C@H]1CC[C@@H](OC(C)=O)C1	0
COC(=O)[C@H]1CC[C@H](OC(C)=O)C1	3

C12H12N2O2 (±3 kJ/mol):

isomer	enthalpy above the lowest of these (kJ/mol)
C#Cc1ccc(NC(C)=O)cc1NC(C)=O	85
CC(=O)Nc1cc(-c2ccc(C)cc2)on1	97
CC(=O)Nc1cc(Cc2ccccc2)on1	117
CC(=O)Oc1ccc2ccc(CN)nc2c1	0